Computed bonds broken and formed (isolated molecules, 298.15 K, bond dissociation enthalpies in kcal/mol, from a machine-learned potential, ±0.6 kcal/mol):

CC(=O)Oc1ccc2ccc(S(C)(=O)=O)nc2c1 + Cl (hydrogen chloride) → CC(=O)Cl (acetyl chloride) + CS(=O)(=O)c1ccc2ccc(O)cc2n1
Broken: C-O in CC(=O)Oc1ccc2ccc(S(C)(=O)=O)nc2c1 76.7, Cl-H in Cl (hydrogen chloride) 103.0
Formed: C-Cl in CC(=O)Cl (acetyl chloride) 84.2, O-H in CS(=O)(=O)c1ccc2ccc(O)cc2n1 89.1
ΔH = 179.7 - 173.3 = 6.4 kcal/mol

CSN1CCOC(Cc2ccccc2)C1 + [H][H] (hydrogen) → c1ccc(CC2CNCCO2)cc1 + CS (methanethiol)
Broken: N-S in CSN1CCOC(Cc2ccccc2)C1 62.1, H-H in [H][H] (hydrogen) 104.1
Formed: N-H in c1ccc(CC2CNCCO2)cc1 94.9, S-H in CS (methanethiol) 86.1
ΔH = 166.2 - 181.0 = -14.8 kcal/mol

CCCOC(=O)c1cccc(C(=O)O)c1 + CCl (chloromethane) → CCC (propane) + O=C(O)c1cccc(C(=O)OCCl)c1
Broken: C-C in CCCOC(=O)c1cccc(C(=O)O)c1 89.4, C-Cl in CCl (chloromethane) 83.6
Formed: C-C in CCC (propane) 89.0, C-Cl in O=C(O)c1cccc(C(=O)OCCl)c1 80.7
ΔH = 173.0 - 169.7 = 3.3 kcal/mol

O=C(CBr)OCS + Br (hydrogen bromide) → SCBr + O=C(O)CBr
Broken: C-O in O=C(CBr)OCS 83.6, Br-H in Br (hydrogen bromide) 87.2
Formed: C-Br in SCBr 62.3, O-H in O=C(O)CBr 109.4
ΔH = 170.8 - 171.7 = -0.9 kcal/mol

CCCOCCc1ccccc1 + C (methane) → COCCc1ccccc1 + CCC (propane)
Broken: O-C in CCCOCCc1ccccc1 86.4, C-H in C (methane) 104.7
Formed: O-C in COCCc1ccccc1 83.7, C-H in CCC (propane) 101.4
ΔH = 191.1 - 185.1 = 6.0 kcal/mol

NCc1ccc(Cl)nc1 + ClCl (chlorine) → Cl (hydrogen chloride) + NCc1cnc(Cl)c(Cl)c1
Broken: H-C in NCc1ccc(Cl)nc1 114.2, Cl-Cl in ClCl (chlorine) 57.8
Formed: H-Cl in Cl (hydrogen chloride) 103.0, C-Cl in NCc1cnc(Cl)c(Cl)c1 95.6
ΔH = 172.0 - 198.6 = -26.6 kcal/mol

CC(Cl)Cl + N (ammonia) → CC(N)(Cl)Cl + [H][H] (hydrogen)
Broken: C-H in CC(Cl)Cl 95.0, N-H in N (ammonia) 107.2
Formed: C-N in CC(N)(Cl)Cl 86.6, H-H in [H][H] (hydrogen) 104.1
ΔH = 202.2 - 190.7 = 11.5 kcal/mol